**Conformers, calculated (gas phase, atoms numbered as in the SMILES, hydrogens last, ±0.4 kJ/mol)**

**CC(C)(C)C1(C[C@@H](NO)[C@@H]2CCCCC[C@H]2B(O)O)CCCCC1**

| conformer | shape | ΔE (kJ/mol) |
| --- | --- | --- |
| 1 | C1-C2-C5-C6 -75°; C2-C5-C6-C7 76°; C5-C6-C7-N8 99°; C6-C7-N8-O9 76°; C7-N8-O9-H38 -129°; C2 on C5 equatorial; C6 on C5 axial | 0.0 |
| 2 | C1-C2-C5-C6 -174°; C2-C5-C6-C7 74°; C5-C6-C7-N8 82°; C6-C7-N8-O9 -91°; C7-N8-O9-H38 122°; C2 on C5 equatorial; C6 on C5 axial | 8.2 |
| 3 | C1-C2-C5-C6 50°; C2-C5-C6-C7 -103°; C5-C6-C7-N8 110°; C6-C7-N8-O9 -150°; C7-N8-O9-H38 -121°; C2 on C5 equatorial; C6 on C5 axial | 11.1 |
| 4 | C1-C2-C5-C6 -48°; C2-C5-C6-C7 -66°; C5-C6-C7-N8 101°; C6-C7-N8-O9 66°; C7-N8-O9-H38 -128° | 18.6 |
| 5 | C1-C2-C5-C6 73°; C2-C5-C6-C7 -171°; C5-C6-C7-N8 88°; C6-C7-N8-O9 74°; C7-N8-O9-H38 -129° | 20.4 |

**CC(C)(C)C1(C[C@@]2(NN)CCCCNC2)CCCCC1**

| conformer | shape | ΔE (kJ/mol) |
| --- | --- | --- |
| 1 | C1-C2-C5-C6 -44°; C2-C5-C6-C7 -68°; C5-C6-C7-N8 -161°; C6-C7-N8-N9 65°; C7-N8-N9-H33 -96°; C2 on C5 equatorial; C6 on C5 axial | 0.0 |
| 2 | C1-C2-C5-C6 166°; C2-C5-C6-C7 161°; C5-C6-C7-N8 -62°; C6-C7-N8-N9 -57°; C7-N8-N9-H33 151° | 2.4 |
| 3 | C1-C2-C5-C6 82°; C2-C5-C6-C7 -61°; C5-C6-C7-N8 70°; C6-C7-N8-N9 172°; C7-N8-N9-H33 95°; C2 on C5 equatorial; C6 on C5 axial | 3.4 |
| 4 | C1-C2-C5-C6 -56°; C2-C5-C6-C7 -67°; C5-C6-C7-N8 83°; C6-C7-N8-N9 65°; C7-N8-N9-H33 -154° | 5.3 |
| 5 | C1-C2-C5-C6 45°; C2-C5-C6-C7 63°; C5-C6-C7-N8 33°; C6-C7-N8-N9 80°; C7-N8-N9-H33 -86°; C2 on C5 equatorial; C6 on C5 axial | 9.8 |

**CC(C)(C)[C@@]1(C/C=N/[C@@H]2OCC[C@@](F)(CCO)S2)OCC[C@H]1Br**

| conformer | shape | ΔE (kJ/mol) |
| --- | --- | --- |
| 1 | C1-C2-C5-C6 177°; C2-C5-C6-C7 -76°; C5-C6-C7-N8 137°; C7-N8-C9-O10 -134°; C12-C13-C15-C16 -66°; N8 on C9 axial; F14 on C13 axial; C15 on C13 equatorial | 0.0 |
| 2 | C1-C2-C5-C6 176°; C2-C5-C6-C7 -78°; C5-C6-C7-N8 132°; C7-N8-C9-O10 -141°; C12-C13-C15-C16 -63°; N8 on C9 axial; F14 on C13 axial; C15 on C13 equatorial | 2.6 |
| 3 | C1-C2-C5-C6 172°; C2-C5-C6-C7 159°; C5-C6-C7-N8 96°; C7-N8-C9-O10 -137°; C12-C13-C15-C16 -169° | 6.1 |
| 4 | C1-C2-C5-C6 -38°; C2-C5-C6-C7 -63°; C5-C6-C7-N8 -90°; C7-N8-C9-O10 3°; C12-C13-C15-C16 59° | 7.6 |
| 5 | C1-C2-C5-C6 -48°; C2-C5-C6-C7 103°; C5-C6-C7-N8 112°; C7-N8-C9-O10 0°; C12-C13-C15-C16 180° | 11.1 |

**CC(C)(C)[C@@]1(C/C=N/[C@@H]2OCC[C@](F)(CCO)S2)OCC[C@@H]1Br**

| conformer | shape | ΔE (kJ/mol) |
| --- | --- | --- |
| 1 | C1-C2-C5-C6 72°; C2-C5-C6-C7 80°; C5-C6-C7-N8 -135°; C7-N8-C9-O10 9°; C12-C13-C15-C16 71°; N8 on C9 equatorial; F14 on C13 axial; C15 on C13 equatorial | 0.0 |
| 2 | C1-C2-C5-C6 -167°; C2-C5-C6-C7 174°; C5-C6-C7-N8 133°; C7-N8-C9-O10 -150°; C12-C13-C15-C16 -59°; N8 on C9 equatorial; F14 on C13 axial; C15 on C13 equatorial | 6.1 |
| 3 | C1-C2-C5-C6 -49°; C2-C5-C6-C7 173°; C5-C6-C7-N8 132°; C7-N8-C9-O10 -145°; C12-C13-C15-C16 180°; N8 on C9 equatorial; F14 on C13 axial; C15 on C13 equatorial | 10.0 |
| 4 | C1-C2-C5-C6 67°; C2-C5-C6-C7 94°; C5-C6-C7-N8 108°; C7-N8-C9-O10 -2°; C12-C13-C15-C16 60°; N8 on C9 equatorial; F14 on C13 axial; C15 on C13 equatorial | 10.1 |
| 5 | C1-C2-C5-C6 -166°; C2-C5-C6-C7 -173°; C5-C6-C7-N8 -65°; C7-N8-C9-O10 -126°; C12-C13-C15-C16 169°; N8 on C9 equatorial; F14 on C13 axial; C15 on C13 equatorial | 11.2 |

**CC(C)(C)[C@@]1(CCO)CC[C@@H]2CCC[C@@]2([N+](=O)[O-])S1**

| conformer | shape | ΔE (kJ/mol) |
| --- | --- | --- |
| 1 | C1-C2-C5-C6 -165°; C2-C5-C6-C7 -64°; C5-C6-C7-O8 -157°; C6-C7-O8-H33 78°; C14-C15-N16-O17 -100°; C2 on C5 equatorial; C6 on C5 axial; C12 on C11 equatorial; C14 on C15 equatorial; N16 on C15 axial | 0.0 |
| 2 | C1-C2-C5-C6 -163°; C2-C5-C6-C7 -62°; C5-C6-C7-O8 -169°; C6-C7-O8-H33 164°; C14-C15-N16-O17 71°; C2 on C5 equatorial; C6 on C5 axial; C12 on C11 equatorial; C14 on C15 equatorial; N16 on C15 axial | 7.4 |
| 3 | C1-C2-C5-C6 -45°; C2-C5-C6-C7 -52°; C5-C6-C7-O8 -54°; C6-C7-O8-H33 -41°; C14-C15-N16-O17 76°; C2 on C5 equatorial; C6 on C5 axial; C12 on C11 equatorial; C14 on C15 equatorial; N16 on C15 axial; hydrogen bond O8-H···O17 2.06 Å | 7.5 |
| 4 | C1-C2-C5-C6 43°; C2-C5-C6-C7 68°; C5-C6-C7-O8 -90°; C6-C7-O8-H33 -171°; C14-C15-N16-O17 64°; C2 on C5 equatorial; C6 on C5 axial; C12 on C11 equatorial; C14 on C15 equatorial; N16 on C15 axial | 14.3 |
| 5 | C1-C2-C5-C6 41°; C2-C5-C6-C7 62°; C5-C6-C7-O8 166°; C6-C7-O8-H33 175°; C14-C15-N16-O17 67°; C2 on C5 equatorial; C6 on C5 axial; C12 on C11 equatorial; C14 on C15 equatorial; N16 on C15 axial | 14.5 |

**CC(C)(C)[C@@]1(CCO)CC[C@@H]2CCC[C@]2([N+](=O)[O-])S1**

| conformer | shape | ΔE (kJ/mol) |
| --- | --- | --- |
| 1 | C1-C2-C5-C6 -73°; C2-C5-C6-C7 169°; C5-C6-C7-O8 -178°; C6-C7-O8-H33 -65°; C14-C15-N16-O17 117° | 0.0 |
| 2 | C1-C2-C5-C6 167°; C2-C5-C6-C7 169°; C5-C6-C7-O8 176°; C6-C7-O8-H33 62°; C14-C15-N16-O17 -63° | 1.7 |
| 3 | C1-C2-C5-C6 47°; C2-C5-C6-C7 173°; C5-C6-C7-O8 -74°; C6-C7-O8-H33 -73°; C14-C15-N16-O17 115° | 2.0 |
| 4 | C1-C2-C5-C6 -48°; C2-C5-C6-C7 -167°; C5-C6-C7-O8 91°; C6-C7-O8-H33 -68°; C14-C15-N16-O17 -66°; C2 on C5 axial; C6 on C5 equatorial; C12 on C11 axial; C14 on C15 equatorial; N16 on C15 axial | 6.9 |
| 5 | C1-C2-C5-C6 46°; C2-C5-C6-C7 64°; C5-C6-C7-O8 -93°; C6-C7-O8-H33 -174°; C14-C15-N16-O17 131° | 9.2 |